Isomers of C13H16BClO2, computed (gas phase, 298.15 K, ±1.1 kJ/mol):

isomer: ΔH relative to the lowest isomer listed (kJ/mol)
- C=C[C@H](C[C@H](C=C)B(O)O)c1ccc(Cl)cc1: 5.3
- C=C[C@@H](C[C@H](C=C)c1ccc(Cl)cc1)B(O)O: 0.0